## Torsional profiles of Sc1cc[nH]n1, calculated (isolated molecules, the rest relaxed at each angle, atoms numbered as in the SMILES, hydrogens last, ±0.1 kcal/mol)

| H7-S1-C2-C3 angle (degrees) | relative energy (kcal/mol) |
| --- | --- |
| -120 | 0.8 |
| -60 | 0.9 |
| 0 | 0.8 |
| 60 | 0.9 |
| 120 | 0.8 |
| 180 | 0.0 |